Calculated forces (±0.009 eV/Å), one bond to hydrogen stretched or pressed. Atoms in the order of the SMILES, hydrogens last

molecule	bond	relaxed length (Å)	length (Å)	force on H, away from its neighbour (eV/Å)	energy above the relaxed shape (eV)
C[Si](C)(C)/C=C/[C@H]1C[C@H]1c1cccs1	C12–H31	1.079	1.294	-4.252	0.562
C=CCC(=O)/C=C/c1ccc(C(F)(F)F)cc1	C3–H22	1.088	1.197	-2.641	0.159
N#CCCC[C@H](Br)B(O)O	C4–H14	1.093	1.421	-4.389	0.977
CC#CC[C@H](C)OC(=O)C[Si](C)(C)C	C12–H28	1.091	1.003	3.689	0.147